Calculated positions (Å) and forces (eV/Å, ±0.009), a distorted molecule. Atoms in the order of the SMILES, hydrogens last

**Fc1ccc(C[C@@H](F)Cc2ccccc2)cc1**

Energy above the relaxed shape: 9.521 eV

atom x y z Fx Fy Fz
F1 -4.705 1.636 -1.498 -7.209 4.804 -2.052
C2 -3.694 1.053 -1.286 9.724 -7.886 6.316
C3 -3.295 -0.179 -2.016 -9.843 10.938 -4.368
C4 -2.323 -0.825 -1.694 11.942 -11.408 2.815
C5 -1.540 -0.980 -0.468 -5.058 8.088 2.850
C6 -0.402 -1.671 0.064 -3.905 -5.888 -6.017
C7 0.569 -1.672 -1.057 9.326 4.214 13.618
F8 0.395 -2.250 -2.082 -2.426 -4.259 -8.105
C9 1.402 -0.277 -1.175 -6.091 -1.953 0.710
C10 1.766 0.356 0.040 2.024 -1.108 1.118
C11 2.875 -0.145 0.720 -0.445 1.390 3.665
C12 3.244 0.479 2.051 5.231 -11.568 -5.998
C13 2.711 1.490 2.474 -6.184 7.355 -1.261
C14 1.674 2.084 1.640 -0.865 -1.230 0.940
C15 1.070 1.456 0.547 2.098 1.600 1.182
C16 -1.914 0.207 0.430 -1.091 -0.859 -1.053
C17 -3.006 1.108 0.104 0.484 -2.282 -4.593
H18 -3.665 -0.076 -3.094 0.283 -1.074 1.507
H19 -1.990 -1.688 -2.378 -0.728 1.370 0.410
H20 -0.739 -2.868 -0.095 0.754 2.407 1.258
H21 -0.225 -1.465 1.050 1.247 0.591 1.986
H22 1.434 -2.242 -0.261 -1.021 0.485 -2.578
H23 2.080 -0.563 -1.810 4.256 -0.883 -3.326
H24 0.634 0.242 -1.649 -0.881 1.847 -1.374
H25 3.396 -1.093 0.617 -0.283 0.207 -1.057
H26 4.039 -0.172 2.506 -0.678 1.300 0.108
H27 3.041 2.019 3.243 1.028 2.016 3.503
H28 1.170 2.895 2.092 -0.352 1.148 0.078
H29 0.309 1.992 -0.005 -0.191 -0.391 0.028
H30 -1.430 0.381 1.455 -0.616 -0.486 -1.636
H31 -3.291 1.847 0.764 -0.525 1.514 1.331